Calculated positions (bohr) and forces (hartree/bohr, ±0.00018), one bond to hydrogen stretched or pressed. Atoms in the order of the SMILES, hydrogens last

molecule,bond,relaxed length (bohr),length (bohr),"force on H, away from its neighbour (hartree/bohr)",energy above the relaxed shape (hartree)
C[S@](=O)C[C@H](Cc1ccccc1)C(=O)O,C4–H19,2.061,2.474,-0.0765,0.0194

# C[S@](=O)C[C@H](Cc1ccccc1)C(=O)O

atom x y z Fx Fy Fz
C1 -2.819 -2.114 2.847 -0.0006 0.0001 0.0003
S2 -2.195 -4.758 0.833 -0.0016 0.0026 -0.0012
O3 -0.119 -6.220 2.092 0.0002 0.0006 -0.0006
C4 -0.712 -3.064 -1.743 -0.0403 0.0500 -0.0137
C5 1.959 -2.115 -1.107 -0.0031 0.0020 -0.0004
C6 2.433 0.542 -2.157 -0.0003 0.0010 -0.0002
C7 0.792 2.470 -0.866 0.0011 -0.0006 -0.0001
C8 1.381 3.291 1.574 0.0004 -0.0004 -0.0009
C9 -0.181 4.972 2.844 -0.0003 0.0003 0.0004
C10 -2.373 5.866 1.695 0.0002 -0.0005 -0.0009
C11 -2.970 5.084 -0.741 -0.0001 0.0001 0.0004
C12 -1.392 3.400 -2.009 -0.0005 0.0009 0.0003
C13 3.922 -3.981 -2.102 0.0007 -0.0001 -0.0018
O14 5.404 -3.445 -3.741 -0.0008 -0.0001 0.0011
O15 3.870 -6.269 -1.056 0.0003 0.0001 0.0000
H16 -1.097 -1.049 3.193 0.0002 -0.0001 0.0000
H17 -3.544 -2.894 4.603 0.0000 0.0000 0.0001
H18 -4.238 -0.919 1.953 0.0004 -0.0003 0.0003
H19 -2.239 -1.199 -2.299 0.0463 -0.0584 0.0171
H20 -0.694 -4.376 -3.330 -0.0020 0.0024 -0.0013
H21 2.183 -2.069 0.948 -0.0003 0.0002 0.0001
H22 2.101 0.541 -4.190 0.0000 -0.0003 0.0004
H23 4.422 0.990 -1.885 0.0003 0.0001 0.0001
H24 3.090 2.611 2.474 -0.0001 0.0001 0.0000
H25 0.313 5.596 4.725 0.0000 0.0001 0.0002
H26 -3.587 7.178 2.680 -0.0003 0.0002 0.0002
H27 -4.651 5.791 -1.661 0.0002 -0.0001 0.0001
H28 -1.852 2.823 -3.918 0.0003 0.0004 -0.0003
H29 2.546 -6.372 0.245 -0.0002 -0.0002 0.0003